Loss of carbon dioxide by substituent (computed, isolated molecules, 298.15 K, ±0.03 eV)

| substituent | molecule | product | reaction enthalpy (eV) |
| --- | --- | --- | --- |
| cyano | CC(C)NC(C#N)C(=O)O | CC(C)NCC#N + O=C=O | -0.441 |
| difluoromethyl | CC(C)NC(C(=O)O)C(F)F | CC(C)NCC(F)F + O=C=O | -0.286 |
| H | CC(C)NCC(=O)O | CNC(C)C + O=C=O | -0.218 |
| propargyl | C#CCC(NC(C)C)C(=O)O | C#CCCNC(C)C + O=C=O | -0.213 |
| silyl | CC(C)NC([SiH3])C(=O)O | CC(C)NC[SiH3] + O=C=O | -0.166 |
| aminomethyl | CC(C)NC(CN)C(=O)O | CC(C)NCCN + O=C=O | -0.112 |